Isomers, computed (gas phase, 298.15 K)

C14H16O (±0.011 eV)

isomer,enthalpy above the lowest of these (eV)
C=CC/C=C/OCC(=C)c1ccccc1,0.025
C=CC/C=C\OCC(=C)c1ccccc1,0.000

C14H29NO2Si (±0.012 eV)

isomer,enthalpy above the lowest of these (eV)
C[C@@H](CO[Si](C)(C)C)[C@@]1(CCO)CCN[C@@H]2C[C@@H]21,0.093
C[C@@H](CO[Si](C)(C)C)[C@@]1(CCO)CCN[C@H]2C[C@H]21,0.000

C10H9F3N2O (±0.011 eV)

isomer,enthalpy above the lowest of these (eV)
Nc1ccc([C@@H]2NC(=O)[C@@H]2C(F)(F)F)cc1,0.085
Nc1ccc([C@@H]2NC(=O)[C@H]2C(F)(F)F)cc1,0.000

C13H13NO3 (±0.012 eV)

isomer,enthalpy above the lowest of these (eV)
COC[C@@H](O)/C=C\C(=O)c1ccc(C#N)cc1,0.039
COC[C@@H](O)/C=C/C(=O)c1ccc(C#N)cc1,0.000

C8H12N2O3S (±0.03 eV)

isomer,enthalpy above the lowest of these (eV)
O=S(=O)(c1cnco1)[C@@H]1CCCNC1,1.150
O=S(=O)(NC1CCCC1)c1ncco1,1.023
CSc1onnc1C(C)(C)CC(=O)O,0.966
COc1cccc(S(=O)(=O)NCN)c1,0.682
CN[C@@H]1Oc2snc(O)c2[C@H]1CCO,0.659
COCNS(=O)(=O)c1cccc(N)c1,0.530
NCNS(=O)(=O)c1cccc(CO)c1,0.459
CCOc1cnc(S(C)(=O)=O)cc1N,0.426
NCCNS(=O)(=O)c1cccc(O)c1,0.218
Nc1cccc(S(=O)(=O)NCCO)c1,0.163
CS(=O)(=O)[C@@](N)(O)Cc1ccncc1,0.083
C[C@@H](CS(C)(=O)=O)c1nccnc1O,0.000

C11H23BN2O3S2 (±0.013 eV)

isomer,enthalpy above the lowest of these (eV)
CN([C@@H]1CCCSCC1)[C@@]1(OCB(O)O)CSCN1,0.183
CN([C@@H]1CCCSCC1)[C@]1(OCB(O)O)CSCN1,0.000